**Reaction energies, calculated (gas phase, 298.15 K, from a machine-learned potential, ±3 kJ/mol)**

reaction: ΔH (kJ/mol), ΔG (kJ/mol), log10 K
- O=[N+]([O-])c1cc(C(F)(F)F)ccc1C=CC=NB(O)O + O ⇌ OB(O)N=CC=Cc1ccc(C(F)(F)F)cc1 + O[N+](=O)[O-]: 102.4, 94.5, -16.5
- N#Cc1ccc(C(Cl)CCCl)cc1 ⇌ N#Cc1ccc(C=CCCl)cc1 + Cl: 54.4, 7.0, -1.2
- CCC(CC)CS(C)(=O)=O + CSC ⇌ CCC(CCSC)CS(C)(=O)=O + C: -24.1, -12.6, 2.2
- O=[N+]([O-])c1conc1CCO + O ⇌ OCCc1ccon1 + O[N+](=O)[O-]: 100.7, 94.8, -16.6